**Enthalpies of homolysis, calculated (isolated molecules, 298.15 K, from a machine-learned potential, ±0.5 kcal/mol)**

CC(=O)c1cncnn1

{"bond": "C-C", "radicals_formed": "[CH3] + O=[C]c1cncnn1", "enthalpy_of_homolysis_kcal_per_mol": 90.0}
{"bond": "C-C", "radicals_formed": "C[C]=O + [c]1cncnn1", "enthalpy_of_homolysis_kcal_per_mol": 94.2}
{"bond": "C-H", "radicals_formed": "[CH2]C(=O)c1cncnn1 + [H]", "enthalpy_of_homolysis_kcal_per_mol": 95.5}
{"bond": "C-H", "radicals_formed": "CC(=O)c1[c]ncnn1 + [H]", "enthalpy_of_homolysis_kcal_per_mol": 107.5}
{"bond": "C-H", "radicals_formed": "CC(=O)c1cn[c]nn1 + [H]", "enthalpy_of_homolysis_kcal_per_mol": 110.7}

CC(=O)c1cnn[nH]1

{"bond": "C-C", "radicals_formed": "[CH3] + O=[C]c1cnn[nH]1", "enthalpy_of_homolysis_kcal_per_mol": 88.8}
{"bond": "C-C", "radicals_formed": "C[C]=O + [c]1cnn[nH]1", "enthalpy_of_homolysis_kcal_per_mol": 107.6}
{"bond": "C-H", "radicals_formed": "[CH2]C(=O)c1cnn[nH]1 + [H]", "enthalpy_of_homolysis_kcal_per_mol": 96.3}
{"bond": "C-H", "radicals_formed": "CC(=O)c1[c]nn[nH]1 + [H]", "enthalpy_of_homolysis_kcal_per_mol": 119.5}
{"bond": "N-H", "radicals_formed": "CC(=O)C1=CN=N[N]1 + [H]", "enthalpy_of_homolysis_kcal_per_mol": 109.6}

CC(=O)c1cnncn1

{"bond": "C-C", "radicals_formed": "[CH3] + O=[C]c1cnncn1", "enthalpy_of_homolysis_kcal_per_mol": 89.9}
{"bond": "C-C", "radicals_formed": "C[C]=O + [c]1cnncn1", "enthalpy_of_homolysis_kcal_per_mol": 89.9}
{"bond": "C-H", "radicals_formed": "[CH2]C(=O)c1cnncn1 + [H]", "enthalpy_of_homolysis_kcal_per_mol": 95.4}
{"bond": "C-H", "radicals_formed": "CC(=O)c1[c]nncn1 + [H]", "enthalpy_of_homolysis_kcal_per_mol": 110.8}
{"bond": "C-H", "radicals_formed": "CC(=O)c1cnn[c]n1 + [H]", "enthalpy_of_homolysis_kcal_per_mol": 110.5}